Geometry and vibrations, calculated (isolated molecules, Å, at the energy minimum)

O[C@H](/C=C\c1ccc(Cl)cc1)Oc1ccccc1, C15H13ClO2

31
O[C@H](/C=C\c1ccc(Cl)cc1)Oc1ccccc1 C15H13ClO2
C 1.242 0.880 0.748
C -3.531 1.312 -1.336
H -2.032 -0.370 -3.858
H 0.292 -1.307 -0.228
O -0.686 -3.027 -0.023
H 3.911 -0.570 2.242
C 4.010 1.118 0.934
H -3.205 0.915 0.759
C 0.268 -1.865 1.845
C 3.276 1.996 0.147
C -2.056 -0.386 -0.483
O -1.539 -0.968 0.648
C -2.964 0.647 -0.259
C 3.345 0.117 1.626
C -0.379 -1.766 0.499
H -0.122 -2.638 2.496
C -3.193 0.956 -2.640
H -1.283 -3.467 0.589
C 1.304 -1.128 2.262
H -4.233 2.114 -1.156
H 1.340 2.597 -0.545
Cl 4.097 3.253 -0.714
H 1.735 -1.367 3.228
H -3.632 1.477 -3.478
H -1.053 -1.591 -1.961
C -2.292 -0.077 -2.851
C 1.958 -0.034 1.528
C -1.721 -0.763 -1.780
H 0.164 0.824 0.705
C 1.896 1.892 0.054
H 5.083 1.224 1.003

Vibrational wavenumbers, cm⁻¹: 20, 32, 48, 64, 76, 131, 143, 166, 236, 267, 289, 295, 342, 356, 366, 419, 420, 432, 465, 516, 543, 584, 610, 619, 636, 642, 704, 706, 731, 761, 768, 818, 840, 845, 852, 868, 911, 971, 981, 988, 996, 999, 1009, 1022, 1034, 1047, 1068, 1103, 1119, 1125, 1129, 1171, 1194, 1199, 1200, 1235, 1258, 1301, 1315, 1324, 1334, 1360, 1375, 1425, 1434, 1466, 1492, 1530, 1532, 1609, 1638, 1643, 1650, 1698, 3084, 3149, 3169, 3182, 3184, 3191, 3198, 3203, 3211, 3213, 3215, 3225, 3814
Zero-point energy: 637.2 kJ/mol
Entropy at 298.15 K (vibrations below 60 cm^-1 counted as 60): 531.3 J/(mol K)
Rotational constants (GHz): 0.512, 0.224, 0.171

O[C@H](/C=C/c1ccc(Cl)cc1)c1ccccc1, C15H13ClO

30
O[C@H](/C=C/c1ccc(Cl)cc1)c1ccccc1 C15H13ClO
C 2.232 0.667 0.416
H 5.339 1.104 1.753
C -3.414 -0.088 -0.986
C -2.284 -1.282 0.770
H -3.568 0.823 -1.544
Cl 6.601 0.055 -0.563
O -2.191 2.230 -0.285
H 0.632 1.101 1.816
C -4.152 -1.233 -1.279
H 2.946 1.433 2.288
H -2.865 -3.325 1.051
H 1.873 -0.197 -1.524
H -1.577 2.959 -0.174
C -2.476 -0.109 0.041
C -3.958 -2.400 -0.551
C 2.622 0.110 -0.807
H -4.881 -1.209 -2.076
C -0.212 0.882 -0.076
H -4.533 -3.286 -0.781
C 4.574 0.830 1.041
H -1.638 1.246 1.451
C 0.826 0.896 0.767
C 3.228 1.011 1.333
H -0.078 0.710 -1.139
H 4.258 -0.513 -2.055
C -3.020 -2.422 0.478
C 3.960 -0.078 -1.112
C 4.929 0.289 -0.185
H -1.550 -1.302 1.566
C -1.627 1.098 0.366

Vibrational wavenumbers, cm⁻¹: 15, 22, 27, 60, 95, 140, 171, 214, 233, 266, 308, 317, 339, 381, 408, 410, 414, 458, 485, 542, 568, 626, 629, 645, 693, 710, 722, 766, 808, 831, 838, 861, 869, 889, 936, 964, 982, 990, 993, 1007, 1018, 1033, 1048, 1066, 1105, 1118, 1124, 1130, 1172, 1194, 1198, 1208, 1222, 1239, 1268, 1308, 1319, 1333, 1340, 1356, 1379, 1410, 1437, 1485, 1531, 1533, 1613, 1634, 1644, 1655, 1700, 3004, 3136, 3159, 3167, 3180, 3182, 3193, 3194, 3206, 3213, 3214, 3221, 3839
Zero-point energy: 624.2 kJ/mol
Entropy at 298.15 K (vibrations below 60 cm^-1 counted as 60): 518.0 J/(mol K)
Rotational constants (GHz): 1.072, 0.142, 0.135

O[C@H](/C=C\c1ccc(F)cc1)C(F)F, C10H9F3O

23
O[C@H](/C=C\c1ccc(F)cc1)C(F)F C10H9F3O
C -0.411 0.425 1.027
C 1.394 -0.688 2.203
F 0.110 1.033 -3.565
F 2.347 0.352 4.078
O -0.091 -2.024 -1.730
C 1.446 0.376 3.084
H -0.937 -2.360 -2.038
C -1.414 0.505 -0.044
H -2.333 1.016 0.223
H 0.657 2.264 3.701
H 0.900 -0.783 -3.814
C -0.102 -0.610 -1.887
H -2.152 0.197 -1.969
H 2.065 -1.524 2.333
C -0.342 1.468 1.957
H 0.803 -0.250 -1.396
H -1.022 2.305 1.867
H 0.387 -1.503 0.502
C 0.032 -0.304 -3.365
C 0.460 -0.660 1.174
C 0.590 1.458 2.985
F -1.076 -0.748 -4.024
C -1.311 0.055 -1.302

Vibrational wavenumbers, cm⁻¹: 32, 55, 76, 104, 134, 172, 208, 232, 296, 324, 367, 412, 426, 429, 437, 501, 555, 599, 617, 646, 722, 748, 751, 789, 838, 850, 870, 932, 967, 1000, 1003, 1035, 1043, 1111, 1123, 1131, 1181, 1183, 1210, 1239, 1269, 1275, 1323, 1339, 1344, 1385, 1406, 1432, 1440, 1463, 1553, 1633, 1656, 1693, 3089, 3120, 3150, 3180, 3184, 3200, 3217, 3218, 3819
Zero-point energy: 453.0 kJ/mol
Entropy at 298.15 K (vibrations below 60 cm^-1 counted as 60): 468.3 J/(mol K)
Rotational constants (GHz): 1.667, 0.288, 0.274

O[C@H](/C=C/c1ccc(F)cc1)C1CC1, C12H13FO

27
O[C@H](/C=C/c1ccc(F)cc1)C1CC1 C12H13FO
F 0.005 5.245 2.772
C 0.796 2.036 1.325
H -1.654 -3.104 -0.783
H 1.216 -0.306 -0.099
H 0.451 -4.250 -1.992
H -2.557 1.746 1.633
H -2.270 4.039 2.558
H 1.961 -1.898 -3.332
H 2.314 -2.617 -1.697
C -0.155 4.007 2.272
C -0.473 1.451 1.233
H 0.079 -3.547 -3.632
C -1.570 2.186 1.690
C 0.200 -0.649 0.055
C 1.577 -2.396 -2.455
H -0.351 -1.313 -2.575
O -1.441 -2.341 -0.241
C -0.091 -2.002 -0.514
C 0.195 -2.043 -1.993
H 1.938 3.769 1.919
H -1.706 -0.281 0.787
C 0.963 3.312 1.842
C 0.453 -3.380 -2.634
C -1.424 3.467 2.209
H 0.577 -2.731 -0.030
C -0.702 0.111 0.682
H 1.668 1.488 0.999

Vibrational wavenumbers, cm⁻¹: 12, 51, 63, 80, 122, 181, 213, 217, 269, 302, 337, 373, 410, 422, 445, 486, 520, 527, 645, 658, 721, 779, 805, 817, 826, 840, 857, 875, 892, 926, 952, 955, 974, 1000, 1014, 1033, 1051, 1081, 1111, 1139, 1146, 1170, 1178, 1202, 1218, 1225, 1242, 1268, 1301, 1317, 1323, 1333, 1353, 1402, 1435, 1449, 1473, 1516, 1552, 1638, 1656, 1713, 2952, 3139, 3147, 3159, 3168, 3179, 3185, 3193, 3216, 3217, 3229, 3242, 3838
Zero-point energy: 579.9 kJ/mol
Entropy at 298.15 K (vibrations below 60 cm^-1 counted as 60): 478.5 J/(mol K)
Rotational constants (GHz): 2.180, 0.238, 0.221

O[C@H](/C=C/c1ccc(F)cc1)CF, C10H10F2O

23
O[C@H](/C=C/c1ccc(F)cc1)CF C10H10F2O
C 0.391 -0.464 -3.207
C 1.453 0.575 3.159
H -2.602 1.078 -3.620
C -0.535 0.141 0.413
C 0.360 -0.455 1.206
C 0.464 -0.445 -1.823
H 2.421 0.199 2.829
H 1.333 -0.868 -1.341
C -1.661 0.667 -1.716
C -1.753 0.657 -3.103
C 0.337 -0.336 2.694
H 0.666 -1.523 4.185
H -1.342 0.697 0.880
H 1.177 -0.893 -3.809
O 0.515 -1.631 3.242
H 1.301 1.595 2.811
C -0.563 0.115 -1.053
F -0.792 0.070 -5.162
H 1.170 -1.052 0.803
H -2.461 1.107 -1.136
C -0.721 0.088 -3.822
F 1.461 0.589 4.552
H -0.617 0.090 3.019

Vibrational wavenumbers, cm⁻¹: 14, 49, 67, 78, 143, 184, 237, 250, 321, 346, 389, 416, 424, 438, 494, 526, 536, 602, 647, 722, 790, 824, 830, 864, 872, 917, 956, 975, 993, 1032, 1035, 1096, 1110, 1124, 1140, 1179, 1222, 1244, 1272, 1274, 1303, 1322, 1327, 1346, 1356, 1406, 1437, 1455, 1504, 1553, 1638, 1657, 1714, 3016, 3066, 3133, 3140, 3167, 3184, 3197, 3218, 3219, 3820
Zero-point energy: 471.4 kJ/mol
Entropy at 298.15 K (vibrations below 60 cm^-1 counted as 60): 461.7 J/(mol K)
Rotational constants (GHz): 2.853, 0.248, 0.243

O[C@H](/C=C/c1ccc(F)cc1)c1ccccc1, C15H13FO

30
O[C@H](/C=C/c1ccc(F)cc1)c1ccccc1 C15H13FO
F -5.376 -3.190 -0.521
H 3.789 0.013 -2.498
H 0.003 -0.292 1.297
H 3.040 1.244 2.230
C -4.553 -1.048 -1.013
H 5.612 -0.278 -0.845
H 0.524 2.427 -0.030
C 4.655 0.114 -0.533
C -4.387 -2.287 -0.426
C 3.208 0.966 1.201
C -0.199 0.550 0.644
H 5.232 0.336 1.520
H 1.603 0.902 -1.779
C 2.402 0.781 -1.058
O 0.922 2.194 1.989
H -5.468 -0.819 -1.538
C 3.630 0.277 -1.462
C -3.230 -2.632 0.252
H 0.033 2.415 2.273
C 0.822 1.647 0.679
H -3.632 0.851 -1.360
C 2.183 1.130 0.275
C -1.294 0.597 -0.124
H -3.140 -3.617 0.686
C 4.440 0.459 0.795
H -1.300 -1.969 0.864
C -2.210 -1.698 0.348
C -2.340 -0.426 -0.221
H -1.446 1.479 -0.740
C -3.519 -0.125 -0.906

Vibrational wavenumbers, cm⁻¹: 16, 18, 30, 70, 98, 141, 200, 221, 238, 300, 316, 333, 387, 403, 409, 421, 441, 492, 504, 548, 583, 626, 633, 648, 710, 724, 764, 777, 821, 828, 847, 861, 874, 889, 936, 957, 976, 991, 993, 1007, 1018, 1033, 1048, 1064, 1104, 1114, 1127, 1172, 1179, 1194, 1208, 1221, 1238, 1267, 1272, 1317, 1320, 1332, 1340, 1356, 1380, 1412, 1447, 1485, 1533, 1552, 1634, 1637, 1655, 1656, 1701, 3002, 3134, 3159, 3167, 3182, 3182, 3193, 3196, 3206, 3217, 3218, 3220, 3839
Zero-point energy: 627.8 kJ/mol
Entropy at 298.15 K (vibrations below 60 cm^-1 counted as 60): 507.6 J/(mol K)
Rotational constants (GHz): 1.145, 0.171, 0.162